# Interaction energies of CC(=C=O)C[SiH3] and ethanol (CCO), Si···O, computed (gas phase, molecules kept rigid in the shapes that they have in contact, zero with the same shapes far apart, ±0.4 kJ/mol)

distance (Å): energy (kJ/mol)
2.83: -10
3.03: -15
3.23: -17
3.43: -16
3.63: -14
3.93: -12
4.23: -9
4.73: -6
5.23: -4
6.23: -2
7.23: -1
9.23: 0